## Computed conformers (isolated molecules, atoms numbered as in the SMILES, hydrogens last, ±0.4 kJ/mol)

### CC(=O)N[C@H]1CCC[C@@H](Cl)C1

| conformer | shape | energy above the lowest (kJ/mol) |
| --- | --- | --- |
| 1 | C1-C2-N4-C5 -177°; C2-N4-C5-C6 81°; N4 on C5 equatorial; Cl10 on C9 equatorial | 0.0 |
| 2 | C1-C2-N4-C5 -176°; C2-N4-C5-C6 79°; N4 on C5 axial; Cl10 on C9 axial | 0.6 |
| 3 | C1-C2-N4-C5 -178°; C2-N4-C5-C6 -63°; N4 on C5 equatorial; Cl10 on C9 equatorial | 7.3 |
| 4 | C1-C2-N4-C5 -12°; C2-N4-C5-C6 152°; N4 on C5 equatorial; Cl10 on C9 equatorial | 12.4 |
| 5 | C1-C2-N4-C5 14°; C2-N4-C5-C6 85°; N4 on C5 equatorial; Cl10 on C9 equatorial | 12.5 |

### CC(=O)N[C@H]1CCC[C@@H](F)C1

| conformer | shape | energy above the lowest (kJ/mol) |
| --- | --- | --- |
| 1 | C1-C2-N4-C5 175°; C2-N4-C5-C6 156°; N4 on C5 equatorial; F10 on C9 equatorial | 0.0 |
| 2 | C1-C2-N4-C5 -178°; C2-N4-C5-C6 -63°; N4 on C5 equatorial; F10 on C9 equatorial | 6.7 |
| 3 | C1-C2-N4-C5 -12°; C2-N4-C5-C6 152°; N4 on C5 equatorial; F10 on C9 equatorial | 11.8 |
| 4 | C1-C2-N4-C5 -174°; C2-N4-C5-C6 88° | 17.9 |
| 5 | C1-C2-N4-C5 178°; C2-N4-C5-C6 75° | 19.4 |

### CC(=O)N[C@H]1CCC[C@H](N)C1

| conformer | shape | energy above the lowest (kJ/mol) |
| --- | --- | --- |
| 1 | C1-C2-N4-C5 179°; C2-N4-C5-C6 161°; C8-C9-N10-H24 -64°; N4 on C5 axial; N10 on C9 equatorial | 0.0 |
| 2 | C1-C2-N4-C5 12°; C2-N4-C5-C6 84°; C8-C9-N10-H24 178°; N4 on C5 axial; N10 on C9 equatorial | 9.8 |
| 3 | C1-C2-N4-C5 -9°; C2-N4-C5-C6 151°; C8-C9-N10-H24 178°; N4 on C5 axial; N10 on C9 equatorial | 9.9 |
| 4 | C1-C2-N4-C5 176°; C2-N4-C5-C6 158°; C8-C9-N10-H24 176° | 20.4 |
| 5 | C1-C2-N4-C5 -176°; C2-N4-C5-C6 76°; C8-C9-N10-H24 59° | 21.1 |

### CC(=O)N[C@H]1CCC[C@H](O)C1

| conformer | shape | energy above the lowest (kJ/mol) |
| --- | --- | --- |
| 1 | C1-C2-N4-C5 179°; C2-N4-C5-C6 162°; C8-C9-O10-H24 -168°; N4 on C5 equatorial; O10 on C9 axial | 0.0 |
| 2 | C1-C2-N4-C5 -179°; C2-N4-C5-C6 159°; C8-C9-O10-H24 -171°; N4 on C5 equatorial; O10 on C9 axial | 0.1 |
| 3 | C1-C2-N4-C5 -176°; C2-N4-C5-C6 77°; C8-C9-O10-H24 55°; N4 on C5 equatorial; O10 on C9 axial | 3.4 |
| 4 | C1-C2-N4-C5 180°; C2-N4-C5-C6 163°; C8-C9-O10-H24 -176°; N4 on C5 axial; O10 on C9 equatorial | 4.7 |
| 5 | C1-C2-N4-C5 -177°; C2-N4-C5-C6 78°; C8-C9-O10-H24 -175°; N4 on C5 axial; O10 on C9 equatorial | 6.3 |

### CC(=O)N[C@H]1CCC[C@H](OS(C)(=O)=O)C1

| conformer | shape | energy above the lowest (kJ/mol) |
| --- | --- | --- |
| 1 | C1-C2-N4-C5 179°; C2-N4-C5-C6 159°; C8-C9-O10-S11 160°; C9-O10-S11-C12 108°; N4 on C5 equatorial; O10 on C9 axial | 0.0 |
| 2 | C1-C2-N4-C5 -179°; C2-N4-C5-C6 82°; C8-C9-O10-S11 139°; C9-O10-S11-C12 176°; N4 on C5 equatorial; O10 on C9 axial | 10.5 |
| 3 | C1-C2-N4-C5 -175°; C2-N4-C5-C6 165°; C8-C9-O10-S11 105°; C9-O10-S11-C12 81°; N4 on C5 axial; O10 on C9 equatorial | 11.4 |
| 4 | C1-C2-N4-C5 176°; C2-N4-C5-C6 -63°; C8-C9-O10-S11 68°; C9-O10-S11-C12 151°; N4 on C5 equatorial; O10 on C9 axial | 13.4 |
| 5 | C1-C2-N4-C5 178°; C2-N4-C5-C6 160°; C8-C9-O10-S11 92°; C9-O10-S11-C12 172°; N4 on C5 axial; O10 on C9 equatorial | 13.6 |

### CC(=O)N[C@H]1CCC[C@@H](OS(C)(=O)=O)C1

| conformer | shape | energy above the lowest (kJ/mol) |
| --- | --- | --- |
| 1 | C1-C2-N4-C5 179°; C2-N4-C5-C6 77°; C8-C9-O10-S11 -170°; C9-O10-S11-C12 154°; N4 on C5 equatorial; O10 on C9 equatorial | 0.0 |
| 2 | C1-C2-N4-C5 -178°; C2-N4-C5-C6 81°; C8-C9-O10-S11 -71°; C9-O10-S11-C12 -150°; N4 on C5 equatorial; O10 on C9 equatorial | 1.4 |
| 3 | C1-C2-N4-C5 177°; C2-N4-C5-C6 155°; C8-C9-O10-S11 -96°; C9-O10-S11-C12 179°; N4 on C5 equatorial; O10 on C9 equatorial | 2.2 |
| 4 | C1-C2-N4-C5 -178°; C2-N4-C5-C6 -63°; C8-C9-O10-S11 -138°; C9-O10-S11-C12 -179°; N4 on C5 equatorial; O10 on C9 equatorial | 5.0 |
| 5 | C1-C2-N4-C5 -176°; C2-N4-C5-C6 -64°; C8-C9-O10-S11 -108°; C9-O10-S11-C12 179°; N4 on C5 equatorial; O10 on C9 equatorial | 5.5 |